**Conformers of O=[N+]([O-])c1ccc(/N=C/C=C\Br)cc1, computed (isolated molecules, atoms numbered as in the SMILES, hydrogens last, ±0.1 kcal/mol)**

conformer: shape | ΔE (kcal/mol)
1: O1-N2-C4-C5 -1°; C6-C7-N8-C9 -44°; N8-C9-C10-C11 -180° | 0.00
2: O1-N2-C4-C5 -179°; C6-C7-N8-C9 -138°; N8-C9-C10-C11 1° | 4.60